Conformers of CS(=O)(=O)c1cc(OC(=O)[C@H](/C=N/O)C(N)=O)nnc1C(N)=O (calculated, isolated molecules, atoms numbered as in the SMILES, hydrogens last, ±0.4 kJ/mol)

conformer: shape | ΔE (kJ/mol)
1: C1-S2-C5-C6 -109°; C6-C7-O8-C9 59°; C7-O8-C9-O10 15°; O8-C9-C11-C12 -157°; C9-C11-C12-N13 149° | 0.00
2: C1-S2-C5-C6 108°; C6-C7-O8-C9 58°; C7-O8-C9-O10 15°; O8-C9-C11-C12 -157°; C9-C11-C12-N13 151° | 1.67
3: C1-S2-C5-C6 -108°; C6-C7-O8-C9 -56°; C7-O8-C9-O10 -15°; O8-C9-C11-C12 46°; C9-C11-C12-N13 139° | 5.24
4: C1-S2-C5-C6 -110°; C6-C7-O8-C9 -67°; C7-O8-C9-O10 10°; O8-C9-C11-C12 -154°; C9-C11-C12-N13 114° | 7.80
5: C1-S2-C5-C6 -111°; C6-C7-O8-C9 -104°; C7-O8-C9-O10 6°; O8-C9-C11-C12 10°; C9-C11-C12-N13 109°; hydrogen bond N16-H···O10 2.16 Å | 8.32